**Computed enthalpies of isomers (isolated molecules, 298.15 K, ±0.3 kcal/mol)**

**C5H6OS2**

{"isomer": "COc1cscc1S", "enthalpy_above_the_lowest_of_these_kcal_per_mol": 0.0}
{"isomer": "C#CCC(=O)SCS", "enthalpy_above_the_lowest_of_these_kcal_per_mol": 24.7}
{"isomer": "C#CCC(=S)OCS", "enthalpy_above_the_lowest_of_these_kcal_per_mol": 37.1}
{"isomer": "C#CCC(=S)[S@@](C)=O", "enthalpy_above_the_lowest_of_these_kcal_per_mol": 56.2}

**C16H24N2**

{"isomer": "c1ccc(NC[C@@H]2CC[C@H]3CNCC[C@@H]3C2)cc1", "enthalpy_above_the_lowest_of_these_kcal_per_mol": 0.0}
{"isomer": "c1ccc(NC[C@@H]2CC[C@@H]3CNCC[C@H]3C2)cc1", "enthalpy_above_the_lowest_of_these_kcal_per_mol": 1.8}
{"isomer": "c1ccc(NC[C@@H]2CC[C@@H]3CNCC[C@@H]3C2)cc1", "enthalpy_above_the_lowest_of_these_kcal_per_mol": 7.4}
{"isomer": "c1ccc(NC[C@@H]2CC[C@H]3CNCC[C@H]3C2)cc1", "enthalpy_above_the_lowest_of_these_kcal_per_mol": 8.0}